Heats of reaction (calculated, gas phase, 298.15 K, ±0.7 kcal/mol)

reaction: heat of reaction (kcal/mol)
- O=C(NCO)NCBr + N (ammonia) → NCNC(=O)NCO + Br (hydrogen bromide): 1.7
- OCc1cccc(O)n1 + O[N+](=O)[O-] (nitric acid) → O=[N+]([O-])c1ccc(O)nc1CO + O (water): -27.3
- Nc1cccnc1 (3-aminopyridine) + ClCl (chlorine) → Nc1ccc(Cl)nc1 + Cl (hydrogen chloride): -30.4
- CC(=O)C(S)NC(=O)c1ccccc1 + O[N+](=O)[O-] (nitric acid) → CC(=O)C(S)NC(=O)c1ccccc1[N+](=O)[O-] + O (water): -25.9
- N#CCNS(=O)(=O)CCl + C (methane) → C#N (hydrogen cyanide) + CCNS(=O)(=O)CCl: 4.0
- FC(F)(F)C1CN(S)CCO1 + ClCl (chlorine) → FC(F)(F)C1(Cl)CN(S)CCO1 + Cl (hydrogen chloride): -28.6
- C=CCOC(C=C)c1ccco1 + [H][H] (hydrogen) → C=CC(OCCC)c1ccco1: -31.4
- C=Cc1ccc(S(C)=O)o1 + ClCl (chlorine) → C=Cc1ccc(S(=O)CCl)o1 + Cl (hydrogen chloride): -23.9
- CC(=O)ON1CCC(S(C)(=O)=O)CC1 + ClCl (chlorine) → CC(=O)ON1CCC(S(C)(=O)=O)CC1Cl + Cl (hydrogen chloride): -33.4
- O=C(NCCl)C(CF)[N+](=O)[O-] + 3 [H][H] (hydrogen) → NC(CF)C(=O)NCCl + 2 O (water): -111.4
- NCc1ccccc1O + C (methane) → CN (methylamine) + Cc1ccccc1O: 8.9
- FC(F)(F)OC1(Br)CCCC1 + Cl (hydrogen chloride) → FC(F)(F)OC1(Cl)CCCC1 + Br (hydrogen bromide): 0.9